Conformers (calculated, gas phase, atoms numbered as in the SMILES, hydrogens last, ±0.1 kcal/mol)

**C=CN1[C@H](/C=N\O)N[C@H]2S[C@@H](N(C)C)OC[C@H]21**

conformer: shape | energy above the lowest (kcal/mol)
- 1: C1-C2-N3-C4 7°; N3-C4-C5-N6 174°; C5-N6-O7-H23 -178°; S10-C11-N12-C13 -164° | 0.00
- 2: C1-C2-N3-C4 -10°; N3-C4-C5-N6 -180°; C5-N6-O7-H23 -178°; S10-C11-N12-C13 -65° | 0.20
- 3: C1-C2-N3-C4 160°; N3-C4-C5-N6 96°; C5-N6-O7-H23 177°; S10-C11-N12-C13 60° | 0.67
- 4: C1-C2-N3-C4 158°; N3-C4-C5-N6 96°; C5-N6-O7-H23 178°; S10-C11-N12-C13 -163° | 0.83

**COc1cc(C(C)C)on1**

- 1: C1-O2-C3-C4 180°; C4-C5-C6-C7 -118° | 0.00
- 2: C1-O2-C3-C4 0°; C4-C5-C6-C7 -118° | 3.93
- 3: C1-O2-C3-C4 1°; C4-C5-C6-C7 61° | 4.51

**CC[C@H]1C(=O)OC[C@H]1C(=O)OC**

- 1: C1-C2-C3-C4 173°; C7-C8-C9-O10 -137°; C8-C9-O11-C12 177° | 0.00
- 2: C1-C2-C3-C4 66°; C7-C8-C9-O10 9°; C8-C9-O11-C12 -178° | 0.07
- 3: C1-C2-C3-C4 -54°; C7-C8-C9-O10 8°; C8-C9-O11-C12 -179° | 0.28
- 4: C1-C2-C3-C4 177°; C7-C8-C9-O10 60°; C8-C9-O11-C12 180° | 0.71
- 5: C1-C2-C3-C4 75°; C7-C8-C9-O10 -133°; C8-C9-O11-C12 178° | 0.80

**CC[C@H]1C(=O)OC[C@@H]1C(=O)OC**

- 1: C1-C2-C3-C4 177°; C7-C8-C9-O10 -65°; C8-C9-O11-C12 -180° | 0.00
- 2: C1-C2-C3-C4 -64°; C7-C8-C9-O10 -38°; C8-C9-O11-C12 177° | 0.50
- 3: C1-C2-C3-C4 -63°; C7-C8-C9-O10 -109°; C8-C9-O11-C12 -179° | 0.73
- 4: C1-C2-C3-C4 74°; C7-C8-C9-O10 -113°; C8-C9-O11-C12 -178° | 0.96
- 5: C1-C2-C3-C4 -62°; C7-C8-C9-O10 125°; C8-C9-O11-C12 -179° | 1.49

**C#Cc1cc(OC(C)=O)no1**

- 1: C4-C5-O6-C7 0°; C5-O6-C7-C8 180° | 0.00
- 2: C4-C5-O6-C7 -130°; C5-O6-C7-C8 12° | 3.87

**C[S@](=O)/C(=C/C(N)=O)C1CC1**

- 1: C1-S2-C4-C5 104°; C4-C5-C6-N7 -179°; C5-C6-N7-H16 177°; S2-C4-C9-C10 2° | 0.00
- 2: C1-S2-C4-C5 121°; C4-C5-C6-N7 61°; C5-C6-N7-H16 9°; S2-C4-C9-C10 -128° | 2.79
- 3: C1-S2-C4-C5 114°; C4-C5-C6-N7 152°; C5-C6-N7-H16 8°; S2-C4-C9-C10 83° | 2.97